# Conformers of O=C(/C=C(/O)B(O)O)CCCO (calculated, gas phase, atoms numbered as in the SMILES, hydrogens last, ±0.1 kcal/mol)

conformer: shape, ΔE (kcal/mol)
1: O1-C2-C3-C4 -2°; C3-C4-O5-H14 180°; C3-C4-B6-O7 1°; C4-B6-O7-H15 0°; C4-B6-O8-H16 -179°; hydrogen bond O5-H···O8 2.02 Å; hydrogen bond O7-H···O1 1.62 Å, 0.00
2: O1-C2-C3-C4 1°; C3-C4-O5-H14 -180°; C3-C4-B6-O7 -1°; C4-B6-O7-H15 1°; C4-B6-O8-H16 -180°; hydrogen bond O5-H···O8 2.02 Å; hydrogen bond O7-H···O1 1.63 Å, 0.39
3: O1-C2-C3-C4 -1°; C3-C4-O5-H14 180°; C3-C4-B6-O7 0°; C4-B6-O7-H15 0°; C4-B6-O8-H16 -180°; hydrogen bond O5-H···O8 2.02 Å; hydrogen bond O7-H···O1 1.64 Å, 0.70
4: O1-C2-C3-C4 24°; C3-C4-O5-H14 -175°; C3-C4-B6-O7 -128°; C4-B6-O7-H15 18°; C4-B6-O8-H16 -23°; hydrogen bond O8-H···O12 1.94 Å, 10.43